# Heats of reaction (calculated, gas phase, 298.15 K, ±0.8 kcal/mol)

reaction                                                                                         type                                     reaction enthalpy (kcal/mol)
CC(C)C1CCC(=O)C(Br)C1 -> CC(C)C1C=CC(=O)CC1 + hydrogen bromide (Br)                              loss of hydrogen bromide                 12.1
CC(C)C1CCC(=O)C(Br)C1 + hydrogen ([H][H]) -> CC(C)C1CCC(O)C(Br)C1                                hydrogenation of the C=O bond            -19.2
CC(C)C1CCC(=O)C(Br)C1 + water (O) -> CC(C)C1CCC(O)(O)C(Br)C1                                     hydration of the carbonyl group          -9.3
CC(C)C1CCC(=O)C(Br)C1 + hydrogen chloride (Cl) -> CC(C)C1CCC(=O)C(Cl)C1 + hydrogen bromide (Br)  exchange of bromine for chlorine         2.4
C=COC(C=Cc1ccc(OC)cc1)CC(=O)O + 1,3-butadiene (C=CC=C) -> C=COC(CC(=O)O)C1CC=CCC1c1ccc(OC)cc1    Diels-Alder reaction with 1,3-butadiene  -37.6
C=COC(C=Cc1ccc(OC)cc1)CC(=O)O + methanol (CO) -> C=COC(C=Cc1ccc(OC)cc1)CC(=O)OC + water (O)      esterification with methanol             -4.9
C=COC(C=Cc1ccc(OC)cc1)CC(=O)O + bromine (BrBr) -> C=COC(CC(=O)O)C(Br)C(Br)c1ccc(OC)cc1           addition of bromine to the C=C bond      -26.1
C=COC(C=Cc1ccc(OC)cc1)CC(=O)O + bromine (BrBr) -> COc1ccc(C=CC(CC(=O)O)OC(Br)CBr)cc1             addition of bromine to the C=C bond      -28.2